# Calculated conformers (isolated molecules, atoms numbered as in the SMILES, hydrogens last, ±0.004 eV)

## C#C[C@H](/C=C\C(C)(C)C)OC=C

| conformer | shape | energy above the lowest (eV) |
| --- | --- | --- |
| 1 | C2-C3-C4-C5 108°; C4-C5-C6-C7 -175°; C2-C3-O10-C11 -74°; C3-O10-C11-C12 3° | 0.000 |
| 2 | C2-C3-C4-C5 79°; C4-C5-C6-C7 140°; C2-C3-O10-C11 -74°; C3-O10-C11-C12 3° | 0.000 |
| 3 | C2-C3-C4-C5 84°; C4-C5-C6-C7 11°; C2-C3-O10-C11 -164°; C3-O10-C11-C12 -2° | 0.020 |
| 4 | C2-C3-C4-C5 173°; C4-C5-C6-C7 -27°; C2-C3-O10-C11 65°; C3-O10-C11-C12 170° | 0.064 |
| 5 | C2-C3-C4-C5 107°; C4-C5-C6-C7 -175°; C2-C3-O10-C11 -66°; C3-O10-C11-C12 175° | 0.072 |

## C#C[C@H](/C=C/C(C)=O)OC=C

| conformer | shape | energy above the lowest (eV) |
| --- | --- | --- |
| 1 | C2-C3-C4-C5 7°; C4-C5-C6-C7 0°; C2-C3-O9-C10 -74°; C3-O9-C10-C11 4° | 0.000 |
| 2 | C2-C3-C4-C5 -125°; C4-C5-C6-C7 -180°; C2-C3-O9-C10 -74°; C3-O9-C10-C11 4° | 0.005 |
| 3 | C2-C3-C4-C5 -125°; C4-C5-C6-C7 0°; C2-C3-O9-C10 -74°; C3-O9-C10-C11 4° | 0.006 |
| 4 | C2-C3-C4-C5 110°; C4-C5-C6-C7 0°; C2-C3-O9-C10 -162°; C3-O9-C10-C11 -1° | 0.036 |
| 5 | C2-C3-C4-C5 18°; C4-C5-C6-C7 0°; C2-C3-O9-C10 66°; C3-O9-C10-C11 -2° | 0.059 |

## C#C[C@H](/C=C\C(C)=O)OC=C

| conformer | shape | energy above the lowest (eV) |
| --- | --- | --- |
| 1 | C2-C3-C4-C5 91°; C4-C5-C6-C7 169°; C2-C3-O9-C10 -75°; C3-O9-C10-C11 3° | 0.000 |
| 2 | C2-C3-C4-C5 107°; C4-C5-C6-C7 -179°; C2-C3-O9-C10 -162°; C3-O9-C10-C11 2° | 0.023 |
| 3 | C2-C3-C4-C5 88°; C4-C5-C6-C7 172°; C2-C3-O9-C10 -67°; C3-O9-C10-C11 -175° | 0.064 |
| 4 | C2-C3-C4-C5 127°; C4-C5-C6-C7 -162°; C2-C3-O9-C10 -164°; C3-O9-C10-C11 -166° | 0.083 |

## C#C[C@H](/C=C/[C@@H]1CO1)OC=C

| conformer | shape | energy above the lowest (eV) |
| --- | --- | --- |
| 1 | C2-C3-C4-C5 119°; C4-C5-C6-C7 -151°; C2-C3-O9-C10 -73°; C3-O9-C10-C11 3° | 0.000 |
| 2 | C2-C3-C4-C5 -124°; C4-C5-C6-C7 72°; C2-C3-O9-C10 -73°; C3-O9-C10-C11 3° | 0.017 |
| 3 | C2-C3-C4-C5 3°; C4-C5-C6-C7 69°; C2-C3-O9-C10 -67°; C3-O9-C10-C11 -172° | 0.062 |
| 4 | C2-C3-C4-C5 111°; C4-C5-C6-C7 69°; C2-C3-O9-C10 -161°; C3-O9-C10-C11 0° | 0.065 |
| 5 | C2-C3-C4-C5 5°; C4-C5-C6-C7 -38°; C2-C3-O9-C10 -74°; C3-O9-C10-C11 4° | 0.083 |

## C#C[C@H](/C=C\[C@@H]1CO1)OC=C

| conformer | shape | energy above the lowest (eV) |
| --- | --- | --- |
| 1 | C2-C3-C4-C5 -68°; C4-C5-C6-C7 -144°; C2-C3-O9-C10 -74°; C3-O9-C10-C11 4° | 0.000 |
| 2 | C2-C3-C4-C5 101°; C4-C5-C6-C7 96°; C2-C3-O9-C10 -162°; C3-O9-C10-C11 4° | 0.002 |
| 3 | C2-C3-C4-C5 -73°; C4-C5-C6-C7 -141°; C2-C3-O9-C10 -164°; C3-O9-C10-C11 -3° | 0.015 |
| 4 | C2-C3-C4-C5 114°; C4-C5-C6-C7 82°; C2-C3-O9-C10 -70°; C3-O9-C10-C11 170° | 0.054 |

## C#C[C@H](/C=C/CC(C)=O)OC=C

| conformer | shape | energy above the lowest (eV) |
| --- | --- | --- |
| 1 | C2-C3-C4-C5 4°; C4-C5-C6-C7 -128°; C5-C6-C7-C8 171°; C2-C3-O10-C11 -74°; C3-O10-C11-C12 4° | 0.000 |
| 2 | C2-C3-C4-C5 118°; C4-C5-C6-C7 -115°; C5-C6-C7-C8 85°; C2-C3-O10-C11 -73°; C3-O10-C11-C12 2° | 0.003 |
| 3 | C2-C3-C4-C5 117°; C4-C5-C6-C7 -133°; C5-C6-C7-C8 164°; C2-C3-O10-C11 -73°; C3-O10-C11-C12 3° | 0.003 |
| 4 | C2-C3-C4-C5 3°; C4-C5-C6-C7 -115°; C5-C6-C7-C8 83°; C2-C3-O10-C11 -74°; C3-O10-C11-C12 3° | 0.004 |
| 5 | C2-C3-C4-C5 114°; C4-C5-C6-C7 -113°; C5-C6-C7-C8 80°; C2-C3-O10-C11 -162°; C3-O10-C11-C12 0° | 0.024 |